## Electron affinities of radicals (calculated, gas phase, 298.15 K, machine-learned potential, ±1.9 kJ/mol)

radical: anion | electron affinity (kJ/mol)
[O]OC1CCCO1: [O-]OC1CCCO1 | 145.5
[O]OC1CC(Cl)CO1: [O-]OC1CC(Cl)CO1 | 192.1
[S]C1CC(C2CC2)CO1: [S-]C1CC(C2CC2)CO1 | 219.2
[S]C1CC(Cl)CO1: [S-]C1CC(Cl)CO1 | 248.5